## Bond strengths, calculated (isolated molecules, 298.15 K, from a machine-learned potential, ±0.5 kcal/mol)

### NC(N)C(=O)NC[N+](=O)[O-]

| bond | radicals formed | bond dissociation enthalpy (kcal/mol) |
| --- | --- | --- |
| C-N | [CH2]NC(=O)C(N)N + O=[N+][O-] | 54.8 |
| C-N | [NH2] + N[CH]C(=O)NC[N+](=O)[O-] | 72.7 |
| C-H | N[C](N)C(=O)NC[N+](=O)[O-] + [H] | 80.3 |
| C-C | N[CH]N + O=[C]NC[N+](=O)[O-] | 86.3 |
| C-H | NC(N)C(=O)N[CH][N+](=O)[O-] + [H] | 88.4 |
| C-N | NC(N)[C]=O + [NH]C[N+](=O)[O-] | 99.3 |
| C-N | [NH]C(=O)C(N)N + [CH2][N+](=O)[O-] | 100.4 |
| N-H | [NH]C(N)C(=O)NC[N+](=O)[O-] + [H] | 101.1 |
| N-H | NC(N)C(=O)[N]C[N+](=O)[O-] + [H] | 113.0 |

### Cc1ccc(C(O)CC(C)(C)C)cc1

| bond | radicals formed | bond dissociation enthalpy (kcal/mol) |
| --- | --- | --- |
| C-C | Cc1ccc([CH]O)cc1 + [CH2]C(C)(C)C | 74.0 |
| C-H | Cc1ccc([C](O)CC(C)(C)C)cc1 + [H] | 81.5 |
| C-O | Cc1ccc([CH]CC(C)(C)C)cc1 + [OH] | 81.6 |
| C-C | C[C](C)CC(O)c1ccc(C)cc1 + [CH3] | 84.9 |
| C-C | [CH2]C(O)c1ccc(C)cc1 + C[C](C)C | 86.4 |
| C-H | [CH2]c1ccc(C(O)CC(C)(C)C)cc1 + [H] | 89.3 |
| C-C | Cc1cc[c]cc1 + CC(C)(C)C[CH]O | 98.4 |
| C-H | Cc1ccc(C(O)[CH]C(C)(C)C)cc1 + [H] | 99.3 |
| C-H | [CH2]C(C)(C)CC(O)c1ccc(C)cc1 + [H] | 101.8 |
| C-C | [CH3] + CC(C)(C)CC(O)c1cc[c]cc1 | 103.1 |
| O-H | Cc1ccc(C([O])CC(C)(C)C)cc1 + [H] | 105.0 |
| C-H | Cc1[c]cc(C(O)CC(C)(C)C)cc1 + [H] | 112.4 |
| C-H | Cc1c[c]c(C(O)CC(C)(C)C)cc1 + [H] | 112.4 |